Reaction enthalpies from bond strengths, computed (isolated molecules, 298.15 K, bond dissociation enthalpies in kJ/mol, from a machine-learned potential, ±2 kJ/mol)

C=CC(C=O)CCl + BrBr → C=CC(Br)CCl + O=CBr: ΔH -45 kJ/mol
  broken: C-C in C=CC(C=O)CCl 284, Br-Br in BrBr 192
  formed: C-Br in C=CC(Br)CCl 238, C-Br in O=CBr 283

NCCC(N)CCl + OO → NCCC(O)CCl + NO: ΔH -104 kJ/mol
  broken: C-N in NCCC(N)CCl 360, O-O in OO 210
  formed: C-O in NCCC(O)CCl 408, N-O in NO 266

CCOc1ccsc1 + S → CCS + Oc1ccsc1: ΔH -10 kJ/mol
  broken: C-O in CCOc1ccsc1 267, S-H in S 380
  formed: C-S in CCS 311, O-H in Oc1ccsc1 346